## Computed heats of reaction (isolated molecules, 298.15 K, ±4 kJ/mol)

reaction: heat of reaction (kJ/mol), Gibbs energy of reaction (kJ/mol)
C#CCOC(=O)c1cccc(C#N)c1 + O[N+](=O)[O-] = C#CCOC(=O)c1cc(C#N)cc([N+](=O)[O-])c1 + O: -111, -105
C#CCOC(=O)c1cccc(C#N)c1 + O = C#CCO + N#Cc1cccc(C(=O)O)c1: 14, 8
C#CCOC(=O)c1cccc(C#N)c1 + O[N+](=O)[O-] = C#CCOC(=O)c1cc(C#N)ccc1[N+](=O)[O-] + O: -87, -80
C#CCOC(=O)c1cccc(C#N)c1 + ClCl = C#CCOC(=O)c1cc(C#N)ccc1Cl + Cl: -98, -95